Computed conformers (isolated molecules, atoms numbered as in the SMILES, hydrogens last, ±0.4 kJ/mol):

CC#C[SiH2]OCC(N)=O

conformer	shape	energy above the lowest (kJ/mol)
1	C3-Si4-O5-C6 57°; Si4-O5-C6-C7 -175°; O5-C6-C7-N8 0°; C6-C7-N8-H17 180°	0.0
2	C3-Si4-O5-C6 58°; Si4-O5-C6-C7 179°; O5-C6-C7-N8 1°; C6-C7-N8-H17 180°	0.1
3	C3-Si4-O5-C6 57°; Si4-O5-C6-C7 176°; O5-C6-C7-N8 0°; C6-C7-N8-H17 179°	0.1
4	C3-Si4-O5-C6 177°; Si4-O5-C6-C7 179°; O5-C6-C7-N8 0°; C6-C7-N8-H17 -180°	3.9

CCOc1cnncc1S[C@H]1S[C@]1(C[C@H]1CCOO1)S(C)(=O)=O

conformer	shape	energy above the lowest (kJ/mol)
1	C1-C2-O3-C4 175°; C2-O3-C4-C5 7°; C8-C9-S10-C11 -59°; C9-S10-C11-S12 -149°; S12-C13-C14-C15 -83°	0.0
2	C1-C2-O3-C4 175°; C2-O3-C4-C5 6°; C8-C9-S10-C11 -127°; C9-S10-C11-S12 78°; S12-C13-C14-C15 -41°	2.5
3	C1-C2-O3-C4 179°; C2-O3-C4-C5 2°; C8-C9-S10-C11 1°; C9-S10-C11-S12 75°; S12-C13-C14-C15 169°	8.8
4	C1-C2-O3-C4 -81°; C2-O3-C4-C5 0°; C8-C9-S10-C11 -134°; C9-S10-C11-S12 143°; S12-C13-C14-C15 171°	13.0
5	C1-C2-O3-C4 -175°; C2-O3-C4-C5 -83°; C8-C9-S10-C11 -123°; C9-S10-C11-S12 71°; S12-C13-C14-C15 169°	24.0

CCOc1cnncc1S[C@H]1S[C@@]1(C[C@@H]1CCOO1)S(C)(=O)=O

conformer	shape	energy above the lowest (kJ/mol)
1	C1-C2-O3-C4 -175°; C2-O3-C4-C5 -6°; C8-C9-S10-C11 125°; C9-S10-C11-S12 -165°; S12-C13-C14-C15 -154°	0.0
2	C1-C2-O3-C4 -178°; C2-O3-C4-C5 -2°; C8-C9-S10-C11 -124°; C9-S10-C11-S12 74°; S12-C13-C14-C15 -152°	10.5
3	C1-C2-O3-C4 -77°; C2-O3-C4-C5 -6°; C8-C9-S10-C11 84°; C9-S10-C11-S12 68°; S12-C13-C14-C15 -151°	27.1
4	C1-C2-O3-C4 80°; C2-O3-C4-C5 2°; C8-C9-S10-C11 99°; C9-S10-C11-S12 81°; S12-C13-C14-C15 -151°	29.1
5	C1-C2-O3-C4 -180°; C2-O3-C4-C5 0°; C8-C9-S10-C11 -132°; C9-S10-C11-S12 61°; S12-C13-C14-C15 61°	33.2

CS[C@]12C[C@]1(N(C)c1nnc[nH]1)C[C@H](NC(C)=O)C[C@]2(F)SC

conformer	shape	energy above the lowest (kJ/mol)
1	C1-S2-C3-C4 -71°; C4-C5-N6-C7 -72°; C5-N6-C8-N9 89°; C13-C14-N15-C16 159°; C14-N15-C16-C17 178°	0.0
2	C1-S2-C3-C4 -76°; C4-C5-N6-C7 -78°; C5-N6-C8-N9 68°; C13-C14-N15-C16 71°; C14-N15-C16-C17 -173°	5.1
3	C1-S2-C3-C4 -73°; C4-C5-N6-C7 -130°; C5-N6-C8-N9 -92°; C13-C14-N15-C16 82°; C14-N15-C16-C17 -178°; S2 on C3 axial; C4 on C3 equatorial; C4 on C5 equatorial; N6 on C5 axial; N15 on C14 equatorial; F21 on C20 axial; S22 on C20 equatorial	5.6
4	C1-S2-C3-C4 -68°; C4-C5-N6-C7 -72°; C5-N6-C8-N9 88°; C13-C14-N15-C16 158°; C14-N15-C16-C17 -176°	9.1

CS[C@]12C[C@]1(N(C)c1nnc[nH]1)C[C@@H](NC(C)=O)C[C@]2(F)SC

conformer	shape	energy above the lowest (kJ/mol)
1	C1-S2-C3-C4 -74°; C4-C5-N6-C7 -78°; C5-N6-C8-N9 68°; C13-C14-N15-C16 -150°; C14-N15-C16-C17 -177°; hydrogen bond N15-H···N9 2.14 Å	0.0
2	C1-S2-C3-C4 -69°; C4-C5-N6-C7 -78°; C5-N6-C8-N9 65°; C13-C14-N15-C16 -153°; C14-N15-C16-C17 -177°; hydrogen bond N15-H···N9 2.17 Å	8.5
3	C1-S2-C3-C4 -74°; C4-C5-N6-C7 -79°; C5-N6-C8-N9 63°; C13-C14-N15-C16 -135°; C14-N15-C16-C17 5°; hydrogen bond N15-H···N9 2.23 Å	21.1

CS[C@]12C[C@]1(N(C)c1nnc[nH]1)C[C@@H](NC(C)=O)C[C@@]2(F)SC

conformer	shape	energy above the lowest (kJ/mol)
1	C1-S2-C3-C4 -78°; C4-C5-N6-C7 -76°; C5-N6-C8-N9 62°; C13-C14-N15-C16 -150°; C14-N15-C16-C17 -177°; hydrogen bond N15-H···N9 2.14 Å	0.0
2	C1-S2-C3-C4 -79°; C4-C5-N6-C7 -18°; C5-N6-C8-N9 -103°; C13-C14-N15-C16 -71°; C14-N15-C16-C17 171°; hydrogen bond N15-H···N9 2.19 Å	18.2